Proton affinities (computed, gas phase, 298.15 K, machine-learned potential, ±0.02 eV)

COC(=O)C(C)(C)C[N+](=O)[O-]:

ion formed: atom | proton affinity (eV)
COC(=[OH+])C(C)(C)C[N+](=O)[O-]: O | 8.841

C=COC(C=CCl)CC#N:

C=COC(C=CCl)CC#[NH+]: N | 8.290
C=C[OH+]C(C=CCl)CC#N: O | 7.936

CC(C)(C)c1nccs1:

CC(C)(C)c1[nH+]ccs1: N | 9.735